# Calculated isomers (gas phase, 298.15 K, ±0.01 eV)

## C12H12O4

isomer: enthalpy above the lowest of these (eV)
Cc1ccc(COC(=O)/C=C\C(=O)O)cc1: 0.127
Cc1ccc(COC(=O)/C=C/C(=O)O)cc1: 0.000

## C8H6F3NO

O/N=C/c1ccccc1C(F)(F)F: 0.000
O/N=C\c1ccccc1C(F)(F)F: 0.118

## C4H9NO

CC/C(O)=C\N: 0.243
CC/C(O)=C/N: 0.000

## C10H16O2Si

O[C@@H](C[SiH3])[C@@H](O)Cc1ccccc1: 0.000
O[C@H](C[SiH3])[C@@H](O)Cc1ccccc1: 0.043

## C13H18O2S

CS(=O)(=O)[C@@H]1CCC[C@H]1Cc1ccccc1: 0.000
CS(=O)(=O)[C@@H]1CCC[C@@H]1Cc1ccccc1: 0.161

## C13H22N2O4Si

CCO[C@]1(C(=O)Oc2ccc[nH]2)[C@H](NO)[C@@H]1[Si](C)(C)C: 0.036
CCO[C@@]1(C(=O)Oc2ccc[nH]2)[C@@H](NO)[C@@H]1[Si](C)(C)C: 0.000
CCO[C@@]1(C(=O)Oc2ccc[nH]2)[C@H](NO)[C@@H]1[Si](C)(C)C: 0.035
CCO[C@@]1(C(=O)Oc2ccc[nH]2)[C@H](NO)[C@H]1[Si](C)(C)C: 0.016

## C13H13NO

N#CC[C@@H]1CC[C@@H](c2ccccc2)C1=O: 0.000
N#CC[C@@H]1CC[C@H](c2ccccc2)C1=O: 0.020

## C6H10BClO3

C=C[C@@H](CCl)O/C=C\B(O)O: 0.000
C=C[C@@H](CCl)O/C=C/B(O)O: 0.055